Calculated conformers of O[C@H]([C@@H](O)CF)[C@H]1CO1 (isolated molecules, atoms numbered as in the SMILES, hydrogens last, machine-learned potential, ±0.004 eV):

{"conformer": "1", "shape": "H10-O1-C2-C3 33°; O1-C2-C3-O4 -48°; C2-C3-O4-H13 -55°; C2-C3-C5-F6 66°; O1-C2-C7-C8 -8°; hydrogen bond O1-H···O4 2.14 Å; hydrogen bond O4-H···O9 2.04 Å", "energy_above_the_lowest_ev": 0.000}
{"conformer": "2", "shape": "H10-O1-C2-C3 87°; O1-C2-C3-O4 47°; C2-C3-O4-H13 -37°; C2-C3-C5-F6 70°; O1-C2-C7-C8 -34°; hydrogen bond O1-H···O9 2.09 Å; hydrogen bond O4-H···O1 2.09 Å", "energy_above_the_lowest_ev": 0.035}
{"conformer": "3", "shape": "H10-O1-C2-C3 178°; O1-C2-C3-O4 55°; C2-C3-O4-H13 -43°; C2-C3-C5-F6 70°; O1-C2-C7-C8 -134°; hydrogen bond O4-H···O1 2.15 Å", "energy_above_the_lowest_ev": 0.063}
{"conformer": "4", "shape": "H10-O1-C2-C3 35°; O1-C2-C3-O4 -48°; C2-C3-O4-H13 -59°; C2-C3-C5-F6 172°; O1-C2-C7-C8 -10°; hydrogen bond O1-H···O4 2.12 Å; hydrogen bond O4-H···O9 2.10 Å", "energy_above_the_lowest_ev": 0.064}
{"conformer": "5", "shape": "H10-O1-C2-C3 44°; O1-C2-C3-O4 -48°; C2-C3-O4-H13 162°; C2-C3-C5-F6 -172°; O1-C2-C7-C8 106°; hydrogen bond O1-H···O4 2.14 Å", "energy_above_the_lowest_ev": 0.065}